# Computed conformers (isolated molecules, atoms numbered as in the SMILES, hydrogens last, from a machine-learned potential, ±0.1 kcal/mol)

## CN(C)[C@H](NCC(=O)O)C(=O)O

conformer: shape | relative energy (kcal/mol)
1: C1-N2-C4-N5 52°; N2-C4-N5-C6 152°; C4-N5-C6-C7 -75°; N5-C6-C7-O8 14°; C6-C7-O9-H23 -177°; hydrogen bond O12-H···N2 1.98 Å | 0.00
2: C1-N2-C4-N5 52°; N2-C4-N5-C6 119°; C4-N5-C6-C7 63°; N5-C6-C7-O8 -90°; C6-C7-O9-H23 -172°; hydrogen bond O12-H···N2 1.99 Å | 0.95
3: C1-N2-C4-N5 54°; N2-C4-N5-C6 153°; C4-N5-C6-C7 -91°; N5-C6-C7-O8 162°; C6-C7-O9-H23 3°; hydrogen bond O9-H···N5 1.96 Å; hydrogen bond O12-H···N2 2.03 Å | 1.10
4: C1-N2-C4-N5 67°; N2-C4-N5-C6 66°; C4-N5-C6-C7 69°; N5-C6-C7-O8 7°; C6-C7-O9-H23 -179° | 1.30
5: C1-N2-C4-N5 72°; N2-C4-N5-C6 76°; C4-N5-C6-C7 68°; N5-C6-C7-O8 -163°; C6-C7-O9-H23 178° | 2.17

## C=C[C@H]1c2ncoc2C[C@H]1NCC

1: C1-C2-C3-C4 130°; C9-C10-N11-C12 -168°; C10-N11-C12-C13 -178° | 0.00
2: C1-C2-C3-C4 120°; C9-C10-N11-C12 -166°; C10-N11-C12-C13 176° | 0.98
3: C1-C2-C3-C4 129°; C9-C10-N11-C12 -169°; C10-N11-C12-C13 75° | 1.02
4: C1-C2-C3-C4 137°; C9-C10-N11-C12 -52°; C10-N11-C12-C13 -69° | 1.78
5: C1-C2-C3-C4 6°; C9-C10-N11-C12 -67°; C10-N11-C12-C13 -173° | 1.88

## C=C[C@H]1c2ncoc2C[C@@H]1NCC

1: C1-C2-C3-C4 7°; C9-C10-N11-C12 62°; C10-N11-C12-C13 -179° | 0.00
2: C1-C2-C3-C4 121°; C9-C10-N11-C12 175°; C10-N11-C12-C13 -177° | 0.58
3: C1-C2-C3-C4 1°; C9-C10-N11-C12 176°; C10-N11-C12-C13 -178° | 0.60
4: C1-C2-C3-C4 6°; C9-C10-N11-C12 58°; C10-N11-C12-C13 70° | 0.74
5: C1-C2-C3-C4 140°; C9-C10-N11-C12 -70°; C10-N11-C12-C13 -179° | 0.88

## [N-]=[N+]=NC(=O)[C@H]1C[C@H](CN)CO1

1: N2-N3-C4-O5 1°; N3-C4-C6-C7 82°; C7-C8-C9-N10 -48°; C8-C9-N10-H19 179° | 0.00
2: N2-N3-C4-O5 1°; N3-C4-C6-C7 82°; C7-C8-C9-N10 63°; C8-C9-N10-H19 70° | 0.40
3: N2-N3-C4-O5 1°; N3-C4-C6-C7 87°; C7-C8-C9-N10 62°; C8-C9-N10-H19 65° | 0.45
4: N2-N3-C4-O5 1°; N3-C4-C6-C7 84°; C7-C8-C9-N10 64°; C8-C9-N10-H19 59° | 0.92
5: N2-N3-C4-O5 0°; N3-C4-C6-C7 85°; C7-C8-C9-N10 -180°; C8-C9-N10-H19 60° | 0.97

## [N-]=[N+]=NC(=O)[C@H]1C[C@@H](CN)CO1

1: N2-N3-C4-O5 6°; N3-C4-C6-C7 70°; C7-C8-C9-N10 49°; C8-C9-N10-H19 -171° | 0.00
2: N2-N3-C4-O5 1°; N3-C4-C6-C7 -78°; C7-C8-C9-N10 177°; C8-C9-N10-H19 68° | 1.13
3: N2-N3-C4-O5 1°; N3-C4-C6-C7 80°; C7-C8-C9-N10 177°; C8-C9-N10-H19 -175° | 1.29
4: N2-N3-C4-O5 2°; N3-C4-C6-C7 82°; C7-C8-C9-N10 -62°; C8-C9-N10-H19 177° | 1.32
5: N2-N3-C4-O5 0°; N3-C4-C6-C7 -82°; C7-C8-C9-N10 57°; C8-C9-N10-H19 -164° | 1.70

## C#CCCOC(=O)/C=C\[N+](=O)[O-]

1: C2-C3-C4-O5 -174°; C3-C4-O5-C6 -80°; C4-O5-C6-O7 -6°; O5-C6-C8-C9 -82°; C8-C9-N10-O11 -8° | 0.00
2: C2-C3-C4-O5 178°; C3-C4-O5-C6 175°; C4-O5-C6-O7 7°; O5-C6-C8-C9 80°; C8-C9-N10-O11 -171° | 0.77
3: C2-C3-C4-O5 65°; C3-C4-O5-C6 -179°; C4-O5-C6-O7 6°; O5-C6-C8-C9 81°; C8-C9-N10-O11 -172° | 0.89
4: C2-C3-C4-O5 62°; C3-C4-O5-C6 -174°; C4-O5-C6-O7 -10°; O5-C6-C8-C9 -68°; C8-C9-N10-O11 -24° | 1.22